Conformers of COC(=O)[C@H]1CNCC[C@@H]1C#Cc1nnsn1, calculated (isolated molecules, atoms numbered as in the SMILES, hydrogens last, ±0.1 kcal/mol):

conformer: shape | ΔE (kcal/mol)
- 1: C1-O2-C3-O4 -2°; O2-C3-C5-C6 107°; C3 on C5 equatorial; C11 on C10 equatorial | 0.00
- 2: C1-O2-C3-O4 -1°; O2-C3-C5-C6 102°; C3 on C5 equatorial; C11 on C10 equatorial | 0.35
- 3: C1-O2-C3-O4 0°; O2-C3-C5-C6 180°; C3 on C5 axial; C11 on C10 axial | 0.46
- 4: C1-O2-C3-O4 -2°; O2-C3-C5-C6 48°; C3 on C5 axial; C11 on C10 axial | 0.78
- 5: C1-O2-C3-O4 4°; O2-C3-C5-C6 -84°; C3 on C5 equatorial; C11 on C10 equatorial | 0.78